# Reaction enthalpies from bond strengths, calculated (gas phase, 298.15 K, bond dissociation enthalpies in kcal/mol, ±0.5 kcal/mol)

O=C1CCC1S + chloromethane (CCl) → methanethiol (CS) + O=C1CCC1Cl; broken S-C in O=C1CCC1S 67.6, C-Cl in chloromethane (CCl) 83.6; formed S-C in methanethiol (CS) 74.4, C-Cl in O=C1CCC1Cl 76.1; ΔH 151.2 - 150.5 = 0.7 kcal/mol